Conformers (calculated, gas phase, atoms numbered as in the SMILES, hydrogens last, ±0.1 kcal/mol)

CC(=O)CN(C)/C=C\C(F)(F)F:

conformer	shape	energy above the lowest (kcal/mol)
1	C1-C2-C4-N5 -175°; C2-C4-N5-C6 -76°; C4-N5-C7-C8 12°; C7-C8-C9-F10 -58°	0.00
2	C1-C2-C4-N5 -39°; C2-C4-N5-C6 -71°; C4-N5-C7-C8 -157°; C7-C8-C9-F10 162°	1.30
3	C1-C2-C4-N5 12°; C2-C4-N5-C6 86°; C4-N5-C7-C8 1°; C7-C8-C9-F10 175°	2.08
4	C1-C2-C4-N5 -33°; C2-C4-N5-C6 -70°; C4-N5-C7-C8 -177°; C7-C8-C9-F10 65°	2.20

C[Si](C)(CNO)[C@H]1CCC[C@H]2CN[C@H](B(O)O)NCC[C@@H]21:

conformer	shape	energy above the lowest (kcal/mol)
1	C1-Si2-C4-N5 -174°; Si2-C4-N5-O6 -72°; C4-N5-O6-H31 137°; C1-Si2-C7-C8 -166°; N13-C14-B15-O16 -162°; hydrogen bond O17-H···N13 2.20 Å	0.00
2	C1-Si2-C4-N5 47°; Si2-C4-N5-O6 180°; C4-N5-O6-H31 48°; C1-Si2-C7-C8 37°; N13-C14-B15-O16 -142°; hydrogen bond O16-H···N18 2.12 Å	1.74
3	C1-Si2-C4-N5 77°; Si2-C4-N5-O6 176°; C4-N5-O6-H31 125°; C1-Si2-C7-C8 -93°; N13-C14-B15-O16 -13°; Si2 on C7 equatorial; C12 on C11 equatorial; C20 on C21 equatorial	3.77
4	C1-Si2-C4-N5 -49°; Si2-C4-N5-O6 173°; C4-N5-O6-H31 123°; C1-Si2-C7-C8 38°; N13-C14-B15-O16 -36°	4.09
5	C1-Si2-C4-N5 49°; Si2-C4-N5-O6 -85°; C4-N5-O6-H31 126°; C1-Si2-C7-C8 155°; N13-C14-B15-O16 -88°	7.03

C[Si](C)(CNO)[C@H]1CCC[C@H]2CN[C@@H](B(O)O)NCC[C@H]21:

conformer	shape	energy above the lowest (kcal/mol)
1	C1-Si2-C4-N5 178°; Si2-C4-N5-O6 -174°; C4-N5-O6-H31 -125°; C1-Si2-C7-C8 -157°; N13-C14-B15-O16 162°; Si2 on C7 equatorial; C12 on C11 equatorial; C20 on C21 axial; hydrogen bond O17-H···N13 2.19 Å	0.00
2	C1-Si2-C4-N5 175°; Si2-C4-N5-O6 -172°; C4-N5-O6-H31 -125°; C1-Si2-C7-C8 -160°; N13-C14-B15-O16 -26°; Si2 on C7 equatorial; C12 on C11 equatorial; C20 on C21 axial; hydrogen bond O16-H···N13 2.14 Å	0.72
3	C1-Si2-C4-N5 -84°; Si2-C4-N5-O6 62°; C4-N5-O6-H31 -127°; C1-Si2-C7-C8 65°; N13-C14-B15-O16 -25°; Si2 on C7 equatorial; C12 on C11 equatorial; C20 on C21 axial; hydrogen bond O16-H···N13 2.12 Å	1.54
4	C1-Si2-C4-N5 31°; Si2-C4-N5-O6 65°; C4-N5-O6-H31 -133°; C1-Si2-C7-C8 73°; N13-C14-B15-O16 81°; Si2 on C7 equatorial; C12 on C11 equatorial; C20 on C21 axial	7.93
5	C1-Si2-C4-N5 87°; Si2-C4-N5-O6 -48°; C4-N5-O6-H31 -125°; C1-Si2-C7-C8 82°; N13-C14-B15-O16 81°; Si2 on C7 equatorial; C12 on C11 equatorial; C20 on C21 axial	8.38

C[Si](C)(CNO)[C@H]1CCC[C@H]2CN[C@@H](B(O)O)NCC[C@@H]21:

conformer	shape	energy above the lowest (kcal/mol)
1	C1-Si2-C4-N5 -59°; Si2-C4-N5-O6 172°; C4-N5-O6-H31 125°; C1-Si2-C7-C8 145°; N13-C14-B15-O16 15°; Si2 on C7 equatorial; C12 on C11 equatorial; C20 on C21 equatorial; hydrogen bond O16-H···N13 2.16 Å	0.00
2	C1-Si2-C4-N5 -151°; Si2-C4-N5-O6 -61°; C4-N5-O6-H31 132°; C1-Si2-C7-C8 -86°; N13-C14-B15-O16 15°; Si2 on C7 equatorial; C12 on C11 equatorial; C20 on C21 equatorial; hydrogen bond O16-H···N13 2.17 Å	1.05
3	C1-Si2-C4-N5 52°; Si2-C4-N5-O6 -172°; C4-N5-O6-H31 -126°; C1-Si2-C7-C8 157°; N13-C14-B15-O16 -36°; Si2 on C7 equatorial; C12 on C11 equatorial; C20 on C21 equatorial; hydrogen bond O17-H···N18 2.15 Å	1.37
4	C1-Si2-C4-N5 -67°; Si2-C4-N5-O6 172°; C4-N5-O6-H31 126°; C1-Si2-C7-C8 161°; N13-C14-B15-O16 157°; Si2 on C7 equatorial; C12 on C11 equatorial; C20 on C21 equatorial	3.18
5	C1-Si2-C4-N5 -177°; Si2-C4-N5-O6 -173°; C4-N5-O6-H31 -125°; C1-Si2-C7-C8 -80°; N13-C14-B15-O16 166°; Si2 on C7 equatorial; C12 on C11 equatorial; C20 on C21 equatorial; hydrogen bond N13-H···O17 2.25 Å	5.71